Electron affinities of radicals (computed, isolated molecules, 298.15 K, ±0.5 kcal/mol)

| radical | anion | electron affinity (kcal/mol) |
| --- | --- | --- |
| [O]B(O)c1ccncn1 | [O-]B(O)c1ccncn1 | 79.9 |